**Conformers (computed, isolated molecules, atoms numbered as in the SMILES, hydrogens last, from a machine-learned potential, ±0.004 eV)**

**Cc1ccc(C#C[C@@H]2CC[C@@H](C(N)=O)C[C@H]2B(O)O)c(/C=N/O)c1**

conformer,shape,energy above the lowest (eV)
1,C10-C11-C12-N13 -134°; C11-C12-N13-H36 -7°; C15-C16-B17-O18 155°; C16-B17-O18-H41 1°; C16-B17-O19-H42 -178°; C7 on C8 equatorial; C12 on C11 equatorial; B17 on C16 equatorial,0.000
2,C10-C11-C12-N13 123°; C11-C12-N13-H36 177°; C15-C16-B17-O18 -20°; C16-B17-O18-H41 -178°; C16-B17-O19-H42 -1°; C7 on C8 equatorial; C12 on C11 equatorial; B17 on C16 equatorial,0.020
3,C10-C11-C12-N13 0°; C11-C12-N13-H36 -179°; C15-C16-B17-O18 166°; C16-B17-O18-H41 -1°; C16-B17-O19-H42 1°; C7 on C8 equatorial; C12 on C11 equatorial; B17 on C16 equatorial,0.154
4,C10-C11-C12-N13 -1°; C11-C12-N13-H36 2°; C15-C16-B17-O18 167°; C16-B17-O18-H41 -2°; C16-B17-O19-H42 1°; C7 on C8 equatorial; C12 on C11 equatorial; B17 on C16 equatorial,0.167
5,C10-C11-C12-N13 60°; C11-C12-N13-H36 -177°; C15-C16-B17-O18 77°; C16-B17-O18-H41 -180°; C16-B17-O19-H42 178°; C7 on C8 equatorial; C12 on C11 equatorial; B17 on C16 equatorial,0.267

**Cc1ccc(C#C[C@@H]2CC[C@@H](C(N)=O)C[C@H]2B(O)O)c(/C=N\O)c1**

conformer,shape,energy above the lowest (eV)
1,C10-C11-C12-N13 60°; C11-C12-N13-H36 14°; C15-C16-B17-O18 170°; C16-B17-O18-H41 -3°; C16-B17-O19-H42 -178°; C7 on C8 equatorial; C12 on C11 equatorial; B17 on C16 equatorial,0.000
2,C10-C11-C12-N13 -96°; C11-C12-N13-H36 -6°; C15-C16-B17-O18 5°; C16-B17-O18-H41 0°; C16-B17-O19-H42 0°,0.287
3,C10-C11-C12-N13 13°; C11-C12-N13-H36 -9°; C15-C16-B17-O18 -102°; C16-B17-O18-H41 177°; C16-B17-O19-H42 -179°; C7 on C8 equatorial; C12 on C11 equatorial; B17 on C16 equatorial,0.302
4,C10-C11-C12-N13 -125°; C11-C12-N13-H36 0°; C15-C16-B17-O18 -91°; C16-B17-O18-H41 176°; C16-B17-O19-H42 -178°; C7 on C8 equatorial; C12 on C11 equatorial; B17 on C16 equatorial,0.319
5,C10-C11-C12-N13 25°; C11-C12-N13-H36 -14°; C15-C16-B17-O18 105°; C16-B17-O18-H41 -174°; C16-B17-O19-H42 -175°; hydrogen bond O23-H···O18 2.09 Å,0.468

**Cc1ccc(C#N)c(C(=O)Oc2cnon2)c1**

conformer,shape,energy above the lowest (eV)
1,C5-C8-C9-O10 -11°; C8-C9-O11-C12 180°; C9-O11-C12-C13 18°,0.000
2,C5-C8-C9-O10 -8°; C8-C9-O11-C12 179°; C9-O11-C12-C13 14°,0.001
3,C5-C8-C9-O10 157°; C8-C9-O11-C12 178°; C9-O11-C12-C13 -39°,0.028
4,C5-C8-C9-O10 -159°; C8-C9-O11-C12 -179°; C9-O11-C12-C13 36°,0.028

**Cc1ccc(C(=O)NC2CCCCCC2)cc1**

conformer,shape,energy above the lowest (eV)
1,C4-C5-C6-O7 159°; C5-C6-N8-C9 -176°; C6-N8-C9-C10 -159°,0.000
2,C4-C5-C6-O7 22°; C5-C6-N8-C9 177°; C6-N8-C9-C10 76°,0.021
3,C4-C5-C6-O7 162°; C5-C6-N8-C9 -178°; C6-N8-C9-C10 -162°,0.023
4,C4-C5-C6-O7 25°; C5-C6-N8-C9 176°; C6-N8-C9-C10 61°,0.086
5,C4-C5-C6-O7 156°; C5-C6-N8-C9 -177°; C6-N8-C9-C10 -61°,0.092